Bonds broken and formed, calculated (isolated molecules, 298.15 K, bond dissociation enthalpies in kJ/mol, from a machine-learned potential, ±2 kJ/mol)

O=CC1CC(=O)N(S)C1 + hydrogen bromide (Br) -> O=CBr + O=C1CCCN1S; broken C-C in O=CC1CC(=O)N(S)C1 336.4, Br-H in hydrogen bromide (Br) 364.7; formed C-Br in O=CBr 283.1, C-H in O=C1CCCN1S 411.7; ΔH 701.1 - 694.8 = 6.3 kJ/mol

O=CC1CC(=O)N([N+](=O)[O-])C1 + methane (C) -> CC(=O)C1CC(=O)N([N+](=O)[O-])C1 + hydrogen ([H][H]); broken C-H in O=CC1CC(=O)N([N+](=O)[O-])C1 378.1, C-H in methane (C) 438.0; formed C-C in CC(=O)C1CC(=O)N([N+](=O)[O-])C1 360.4, H-H in hydrogen ([H][H]) 435.4; ΔH 816.1 - 795.8 = 20.3 kJ/mol

O=CC1CC(=O)N(c2ccccc2)C1 + chloromethane (CCl) -> methane (C) + O=CC1CC(=O)N(c2ccc(Cl)cc2)C1; broken H-C in O=CC1CC(=O)N(c2ccccc2)C1 474.5, C-Cl in chloromethane (CCl) 349.7; formed H-C in methane (C) 438.0, C-Cl in O=CC1CC(=O)N(c2ccc(Cl)cc2)C1 407.6; ΔH 824.2 - 845.6 = -21.4 kJ/mol